# Deprotonation enthalpies (computed, gas phase, 298.15 K, machine-learned potential, ±1.9 kJ/mol)

## OC1CCCC(O)N1

{"ion_formed": "[O-]C1CCCC(O)N1", "atom": "O", "deprotonation_enthalpy_kj_per_mol": 1538}
{"ion_formed": "OC1CCCC(O)[N-]1", "atom": "N", "deprotonation_enthalpy_kj_per_mol": 1561}

## CNCC(C)(C)C

{"ion_formed": "C[N-]CC(C)(C)C", "atom": "N", "deprotonation_enthalpy_kj_per_mol": 1625}